Heats of reaction, computed (isolated molecules, 298.15 K, machine-learned potential, ±0.03 eV):

{"reaction": "COCC=Cc1cccc(Br)c1 + Br (hydrogen bromide) = COCCC(Br)c1cccc(Br)c1", "heat_of_reaction_ev": -0.699, "delta_g_ev": -0.196}
{"reaction": "COCC=Cc1cccc(Br)c1 + ClCl (chlorine) = ClCOCC=Cc1cccc(Br)c1 + Cl (hydrogen chloride)", "heat_of_reaction_ev": -1.423, "delta_g_ev": -1.365}
{"reaction": "C=CC(SC=CC=O)S(C)=O + [H][H] (hydrogen) = CCC(SC=CC=O)S(C)=O", "heat_of_reaction_ev": -1.353, "delta_g_ev": -0.970}
{"reaction": "C=CC(SC=CC=O)S(C)=O + ClCl (chlorine) = C=CC(Cl)(SC=CC=O)S(C)=O + Cl (hydrogen chloride)", "heat_of_reaction_ev": -1.129, "delta_g_ev": -1.091}
{"reaction": "C#CN1CC(C(=O)OC)CC1=O + [H][H] (hydrogen) = C=CN1CC(C(=O)OC)CC1=O", "heat_of_reaction_ev": -2.253, "delta_g_ev": -1.849}
{"reaction": "C#CN1CC(C(=O)OC)CC1=O + ClCl (chlorine) = C#CN1C(=O)CC(C(=O)OC)C1Cl + Cl (hydrogen chloride)", "heat_of_reaction_ev": -1.332, "delta_g_ev": -1.297}
{"reaction": "O=C(Oc1nnn(CO)n1)n1ncnn1 + ClCl (chlorine) = O=C(Oc1nnn(CO)n1)n1nnc(Cl)n1 + Cl (hydrogen chloride)", "heat_of_reaction_ev": -1.055, "delta_g_ev": -1.021}
{"reaction": "O=C(Oc1nnn(CO)n1)n1ncnn1 + ClCl (chlorine) = O=C(Oc1nnn(C(O)Cl)n1)n1ncnn1 + Cl (hydrogen chloride)", "heat_of_reaction_ev": -1.200, "delta_g_ev": -1.160}
{"reaction": "C=CCC(Br)CO = C=CC=CCO + Br (hydrogen bromide)", "heat_of_reaction_ev": 0.641, "delta_g_ev": 0.169}
{"reaction": "C=CCC(Br)CO + Cl (hydrogen chloride) = OCC(Br)CCCCl", "heat_of_reaction_ev": -0.665, "delta_g_ev": -0.196}
{"reaction": "O=C1CC(=O)N(C(F)F)C(=O)N1 + ClCl (chlorine) = O=C1CC(=O)N(C(F)(F)Cl)C(=O)N1 + Cl (hydrogen chloride)", "heat_of_reaction_ev": -0.880, "delta_g_ev": -0.824}
{"reaction": "O=C1CC(=O)N(C(F)F)C(=O)N1 + ClCl (chlorine) = O=C1NC(=O)N(C(F)F)C(=O)C1Cl + Cl (hydrogen chloride)", "heat_of_reaction_ev": -0.891, "delta_g_ev": -0.853}
{"reaction": "C=C(C)CC[SiH3] + O (water) = CC(CO)CC[SiH3]", "heat_of_reaction_ev": -0.259, "delta_g_ev": 0.215}
{"reaction": "C=C(C)CC[SiH3] + C (methane) = C=C(C)C (isobutene) + CC[SiH3]", "heat_of_reaction_ev": 0.111, "delta_g_ev": 0.040}
{"reaction": "O=c1cc(Br)[nH]c(=O)[nH]1 + ClCl (chlorine) = O=c1[nH]c(Br)c(Cl)c(=O)[nH]1 + Cl (hydrogen chloride)", "heat_of_reaction_ev": -1.011, "delta_g_ev": -0.988}
{"reaction": "O=c1cc(Br)[nH]c(=O)[nH]1 + Cl (hydrogen chloride) = O=c1cc(Cl)[nH]c(=O)[nH]1 + Br (hydrogen bromide)", "heat_of_reaction_ev": 0.033, "delta_g_ev": 0.033}